**Computed geometry (gas phase, Å, at the energy minimum)**

18
C6H7ClN2O2
H 0.555 3.085 1.291
C -1.223 -2.179 -1.115
N 3.586 3.823 0.849
O -0.732 0.679 1.458
C 2.627 3.215 1.066
H 1.211 1.717 -0.725
H -3.067 -2.887 -0.332
H -2.013 -4.158 -1.002
H -0.441 -2.262 -1.864
H 2.138 0.648 0.300
N -1.219 -1.274 -0.220
Cl -3.205 -3.050 -2.686
C -2.360 -3.135 -1.115
C 0.035 0.503 0.562
O -0.063 -0.476 -0.387
H 1.473 2.010 2.320
C 1.275 1.314 0.285
C 1.422 2.427 1.316

Structure: N#CCCC(=O)O/N=C/CCl

18
C6H7ClN2O2
C -0.072 0.992 0.428
H -1.264 1.004 2.856
H 2.088 0.725 -2.808
C 1.437 -1.070 -1.848
H 1.350 -2.075 -2.239
N 0.572 -0.761 -0.965
H -1.694 -0.355 0.133
H -0.541 -0.883 1.319
H 3.160 0.153 -1.534
Cl 3.513 -0.993 -3.560
O 0.030 2.122 0.804
H -2.447 1.503 1.670
O 0.792 0.575 -0.551
C 2.515 -0.163 -2.350
C -1.070 -0.004 0.953
C -1.905 0.641 2.054
C -2.860 -0.317 2.607
N -3.604 -1.095 3.029

Structure: N#CCCC(=O)O/N=C\CCl

20
C6H9N3O2
C -0.928 -0.075 -0.328
H -3.091 -0.050 -1.984
H -1.624 -2.081 -0.211
C -3.081 -0.879 -1.279
H 2.022 2.476 2.292
H 3.618 0.692 2.354
N 1.097 0.618 0.546
N -4.345 -2.919 -2.325
O 0.345 -0.448 -0.021
H -3.613 -0.544 -0.391
H -1.100 -1.594 -1.806
C -1.647 -1.258 -0.925
O -1.399 1.008 -0.153
C 3.268 1.137 1.420
C 2.266 0.196 0.813
C -3.797 -2.011 -1.864
N 2.824 2.491 1.675
H 2.555 -0.832 0.607
H 2.491 2.908 0.815
H 4.139 1.163 0.762

Structure: N#CCCC(=O)O/N=C/CN

17
C5H7N3O2
H -1.282 0.335 -0.055
N 1.772 0.676 3.209
H 1.058 0.041 3.522
C -1.625 -0.603 -1.986
N 1.008 0.384 1.059
H -0.491 -1.200 -0.230
C -2.860 -1.275 -1.582
H 2.785 1.344 1.501
C 0.501 0.408 -1.214
H -1.877 0.312 -2.518
N -3.827 -1.807 -1.238
C 1.909 0.815 1.859
C -0.756 -0.294 -0.771
H 2.618 0.665 3.747
O 0.759 0.676 -2.355
H -1.089 -1.239 -2.687
O 1.397 0.762 -0.261

Structure: N#CCCC(=O)O/N=C/N